**Bond lengths and angles (calculated, isolated molecules, atoms numbered as in the SMILES, hydrogens last)**

**CC(=O)C[C@@H]1C[N@@]1Cl**

{"bond": "C1-C2", "length_angstrom": 1.503}
{"bond": "C2=O3", "length_angstrom": 1.211}
{"bond": "C2-C4", "length_angstrom": 1.519}
{"bond": "C4-C5", "length_angstrom": 1.506}
{"bond": "C5-C6", "length_angstrom": 1.477}
{"bond": "C6-N7", "length_angstrom": 1.478}
{"bond": "N7-Cl8", "length_angstrom": 1.744}
{"bond": "N7-C5", "length_angstrom": 1.479}

{"angle": "C1-C2-O3", "value_degrees": 122.8}
{"angle": "C1-C2-C4", "value_degrees": 116.6}
{"angle": "O3-C2-C4", "value_degrees": 120.6}
{"angle": "C2-C4-C5", "value_degrees": 109.7}
{"angle": "C4-C5-C6", "value_degrees": 122.0}
{"angle": "C4-C5-N7", "value_degrees": 114.9}
{"angle": "C6-C5-N7", "value_degrees": 60.0}
{"angle": "C5-C6-N7", "value_degrees": 60.0}
{"angle": "C6-N7-Cl8", "value_degrees": 111.8}
{"angle": "C6-N7-C5", "value_degrees": 60.0}
{"angle": "Cl8-N7-C5", "value_degrees": 112.0}

**O[C@@H]1CCC[C@@H](NC[C@]23CC[C@H]2CCS3)C1**

{"bond": "O1-C2", "length_angstrom": 1.428}
{"bond": "C2-C3", "length_angstrom": 1.519}
{"bond": "C3-C4", "length_angstrom": 1.524}
{"bond": "C4-C5", "length_angstrom": 1.526}
{"bond": "C5-C6", "length_angstrom": 1.530}
{"bond": "C6-N7", "length_angstrom": 1.459}
{"bond": "N7-C8", "length_angstrom": 1.452}
{"bond": "C8-C9", "length_angstrom": 1.515}
{"bond": "C9-C10", "length_angstrom": 1.548}
{"bond": "C10-C11", "length_angstrom": 1.546}
{"bond": "C11-C12", "length_angstrom": 1.548}
{"bond": "C12-C13", "length_angstrom": 1.515}
{"bond": "C13-C14", "length_angstrom": 1.525}
{"bond": "C14-S15", "length_angstrom": 1.819}
{"bond": "C6-C16", "length_angstrom": 1.524}
{"bond": "C16-C2", "length_angstrom": 1.523}
{"bond": "C12-C9", "length_angstrom": 1.553}
{"bond": "S15-C9", "length_angstrom": 1.827}

{"angle": "O1-C2-C3", "value_degrees": 106.6}
{"angle": "O1-C2-C16", "value_degrees": 111.2}
{"angle": "C3-C2-C16", "value_degrees": 111.4}
{"angle": "C2-C3-C4", "value_degrees": 111.5}
{"angle": "C3-C4-C5", "value_degrees": 111.0}
{"angle": "C4-C5-C6", "value_degrees": 111.3}
{"angle": "C5-C6-N7", "value_degrees": 114.8}
{"angle": "C5-C6-C16", "value_degrees": 109.8}
{"angle": "N7-C6-C16", "value_degrees": 108.5}
{"angle": "C6-N7-C8", "value_degrees": 114.8}
{"angle": "N7-C8-C9", "value_degrees": 110.7}
{"angle": "C8-C9-C10", "value_degrees": 117.0}
{"angle": "C8-C9-C12", "value_degrees": 118.0}
{"angle": "C8-C9-S15", "value_degrees": 110.6}

**Cl/C=C\c1ccccc1**

{"bond": "Cl1-C2", "length_angstrom": 1.724}
{"bond": "C2=C3", "length_angstrom": 1.336}
{"bond": "C3-C4", "length_angstrom": 1.465}
{"bond": "C4:C5", "length_angstrom": 1.400}
{"bond": "C5:C6", "length_angstrom": 1.389}
{"bond": "C6:C7", "length_angstrom": 1.391}
{"bond": "C7:C8", "length_angstrom": 1.390}
{"bond": "C8:C9", "length_angstrom": 1.387}
{"bond": "C9:C4", "length_angstrom": 1.401}

{"angle": "Cl1-C2-C3", "value_degrees": 126.7}
{"angle": "C2-C3-C4", "value_degrees": 132.0}
{"angle": "C3-C4-C5", "value_degrees": 124.6}
{"angle": "C3-C4-C9", "value_degrees": 117.1}
{"angle": "C5-C4-C9", "value_degrees": 118.3}
{"angle": "C4-C5-C6", "value_degrees": 120.4}
{"angle": "C5-C6-C7", "value_degrees": 120.7}
{"angle": "C6-C7-C8", "value_degrees": 119.5}
{"angle": "C7-C8-C9", "value_degrees": 119.9}
{"angle": "C8-C9-C4", "value_degrees": 121.2}